**Calculated enthalpies of homolysis (gas phase, 298.15 K, machine-learned potential, ±2 kJ/mol)**

COC1OC(Cl)CC1C

bond: radicals formed, enthalpy of homolysis (kJ/mol)
C-H: [CH2]C1CC(Cl)OC1OC + [H], 426
C-H: COC1OC(Cl)[CH]C1C + [H], 417
C-H: COC1OC(Cl)C[C]1C + [H], 411
C-H: [CH2]OC1OC(Cl)CC1C + [H], 408
C-H: CO[C]1OC(Cl)CC1C + [H], 405
C-H: COC1O[C](Cl)CC1C + [H], 401
C-C: COC1[CH]CC(Cl)O1 + [CH3], 381
C-O: C[O] + CC1[CH]OC(Cl)C1, 380
C-O: [CH3] + CC1CC(Cl)OC1[O], 352
C-Cl: COC1O[CH]CC1C + [Cl], 349

COC1OCCC1NO

C-H: COC1OC[CH]C1NO + [H], 415
C-H: [CH2]OC1OCCC1NO + [H], 407
C-H: CO[C]1OCCC1NO + [H], 405
C-H: COC1OCC[C]1NO + [H], 401
C-H: COC1O[CH]CC1NO + [H], 398
C-O: C[O] + ONC1[CH]OCC1, 371
C-O: [CH3] + [O]C1OCCC1NO, 347
N-H: COC1OCCC1[N]O + [H], 345
O-H: COC1OCCC1N[O] + [H], 319
C-N: COC1[CH]CCO1 + [NH]O, 297
N-O: COC1OCCC1[NH] + [OH], 268

COC1OCCO1

C-H: CO[C]1OCCO1 + [H], 409
C-H: [CH2]OC1OCCO1 + [H], 408
C-H: COC1O[CH]CO1 + [H], 401
C-O: C[O] + [CH]1OCCO1, 387
C-O: [CH3] + [O]C1OCCO1, 370

COC1OCCOC(N(C)c2cccs2)C1N

C-H: COC1OCCOC(N(C)c2cc[c]s2)C1N + [H], 489
C-H: COC1OCCOC(N(C)c2[c]ccs2)C1N + [H], 484
C-H: COC1OCCOC(N(C)c2c[c]cs2)C1N + [H], 481
N-H: COC1OCCOC(N(C)c2cccs2)C1[NH] + [H], 424
C-N: C[N]C1OCCOC(OC)C1N + [c]1cccs1, 415
C-H: COC1OC[CH]OC(N(C)c2cccs2)C1N + [H], 409
C-H: [CH2]OC1OCCOC(N(C)c2cccs2)C1N + [H], 408
C-H: CO[C]1OCCOC(N(C)c2cccs2)C1N + [H], 406
C-H: COC1O[CH]COC(N(C)c2cccs2)C1N + [H], 391
C-H: COC1OCCO[C](N(C)c2cccs2)C1N + [H], 388
C-H: [CH2]N(c1cccs1)C1OCCOC(OC)C1N + [H], 388
C-O: C[O] + CN(c1cccs1)C1OCCO[CH]C1N, 378
C-H: COC1OCCOC(N(C)c2cccs2)[C]1N + [H], 370
C-N: COC1[CH]C(N(C)c2cccs2)OCCO1 + [NH2], 353
C-O: [CH3] + CN(c1cccs1)C1OCCOC([O])C1N, 343
C-N: COC1OCCO[CH]C1N + C[N]c1cccs1, 263
C-N: COC1OCCOC([N]c2cccs2)C1N + [CH3], 263